Calculated electron affinities of radicals (isolated molecules, 298.15 K, ±0.5 kcal/mol)

radical: anion, electron affinity (kcal/mol)
[CH2]S(=O)C1C2C1C2[Si](C)(C)C: [CH2-]S(=O)C1C2C1C2[Si](C)(C)C, 42.0
CS(=O)[C]1C2C1C2[Si](C)(C)C: CS(=O)[C-]1C2C1C2[Si](C)(C)C, 34.5